**Reaction energies (calculated, isolated molecules, 298.15 K, ±0.7 kcal/mol)**

| reaction | type | heat of reaction (kcal/mol) | ΔG (kcal/mol) |
| --- | --- | --- | --- |
| C=CC(CC(C)=O)(OC)OC + Cl ⇌ COC(CCCl)(CC(C)=O)OC | addition of hydrogen chloride to the C=C bond | -14.2 | -3.2 |
| C=CC(CC(C)=O)(OC)OC + CN ⇌ C=CC(CC(C)=NC)(OC)OC + O | imine formation with methylamine | -0.9 | 0.6 |
| C=CC(CC(C)=O)(OC)OC + Cl ⇌ COC(CC(C)=O)(OC)C(C)Cl | addition of hydrogen chloride to the C=C bond | -15.0 | -3.8 |
| C=CC(CC(C)=O)(OC)OC + C=CC=C ⇌ COC(CC(C)=O)(OC)C1CC=CCC1 | Diels-Alder reaction with 1,3-butadiene | -38.6 | -23.6 |
| C=CC(CN(C)C)(OC)OC + BrBr ⇌ COC(CN(C)C)(OC)C(Br)CBr | addition of bromine to the C=C bond | -26.0 | -13.9 |
| C=CC(CN(C)C)(OC)OC + O ⇌ COC(CN(C)C)(OC)C(C)O | addition of water to the C=C bond | -12.5 | 0.1 |
| C=CC(CN(C)C)(OC)OC + Br ⇌ COC(CN(C)C)(OC)C(C)Br | addition of hydrogen bromide to the C=C bond | -17.2 | -5.6 |
| C=CC(CN(C)C)(OC)OC + ClCl ⇌ C=CC(CN(C)CCl)(OC)OC + Cl | chlorination of a saturated carbon | -31.1 | -30.3 |
| C=CCC(C=C)(OC)OC + BrBr ⇌ C=CCC(OC)(OC)C(Br)CBr | addition of bromine to the C=C bond | -27.0 | -14.5 |
| C=CCC(C=C)(OC)OC + ClCl ⇌ C=CC(Cl)C(C=C)(OC)OC + Cl | chlorination of a saturated carbon | -26.4 | -25.0 |
| C=CCC(C=C)(OC)OC + O ⇌ C=CC(CC(C)O)(OC)OC | addition of water to the C=C bond | -11.7 | 0.7 |
| C=CCC(C=C)(OC)OC + Cl ⇌ C=CCC(OC)(OC)C(C)Cl | addition of hydrogen chloride to the C=C bond | -15.1 | -3.3 |
| C=CCC(CC=O)(OC)OC + ClCl ⇌ C=CC(Cl)C(CC=O)(OC)OC + Cl | chlorination of a saturated carbon | -27.2 | -25.7 |
| C=CCC(CC=O)(OC)OC + [H][H] ⇌ CCCC(CC=O)(OC)OC | hydrogenation of the C=C bond | -29.3 | -20.5 |
| C=CCC(CC=O)(OC)OC + C ⇌ C=CCC(C)(OC)OC + CC=O | exchange of groups with methane | 0.8 | -1.2 |
| C=CCC(CC=O)(OC)OC + CO ⇌ C=CCC(CC(O)OC)(OC)OC | addition of methanol to the carbonyl group | -10.2 | 3.1 |
| C=CCC(OC)(OC)C(=O)OC + C=CC=C ⇌ COC(=O)C(CC1CC=CCC1)(OC)OC | Diels-Alder reaction with 1,3-butadiene | -39.6 | -24.6 |
| C=CCC(OC)(OC)C(=O)OC + ClCl ⇌ C=CCC(OC)(OC)C(=O)OCCl + Cl | chlorination of a saturated carbon | -26.7 | -26.2 |
| C=CCC(OC)(OC)C(=O)OC + O ⇌ COC(=O)C(CCCO)(OC)OC | addition of water to the C=C bond | -9.1 | 2.7 |
| C=CCC(OC)(OC)C(=O)OC + Cl ⇌ COC(=O)C(CC(C)Cl)(OC)OC | addition of hydrogen chloride to the C=C bond | -16.2 | -5.2 |
| C=CCC(OC)(OC)C1CC1 + Cl ⇌ COC(CC(C)Cl)(OC)C1CC1 | addition of hydrogen chloride to the C=C bond | -16.3 | -5.3 |
| C=CCC(OC)(OC)C1CC1 + O ⇌ COC(CCCO)(OC)C1CC1 | addition of water to the C=C bond | -8.1 | 3.2 |
| C=CCC(OC)(OC)C1CC1 + [H][H] ⇌ C=CCC(OC)(OC)C(C)C | opening of the three-membered ring with hydrogen | -32.7 | -24.5 |
| C=CCC(OC)(OC)C1CC1 + Br ⇌ COC(CCCBr)(OC)C1CC1 | addition of hydrogen bromide to the C=C bond | -16.6 | -5.7 |